**Effects of one substituent (computed, isolated molecules, 298.15 K, machine-learned potential, ±0.03 eV)**

Bond dissociation enthalpy

| substituent | molecule | product | bond dissociation enthalpy (eV) |
| --- | --- | --- | --- |
| ethynyl | C#Cc1ccc(NC(C)=O)nn1 | C#Cc1c[c]c(NC(C)=O)nn1 + [H] | 4.897 |
| mercapto | CC(=O)Nc1ccc(S)nn1 | CC(=O)Nc1[c]cc(S)nn1 + [H] | 4.901 |
| carbamoyl | CC(=O)Nc1ccc(C(N)=O)nn1 | CC(=O)Nc1[c]cc(C(N)=O)nn1 + [H] | 4.908 |
| methylsulfonyl | CC(=O)Nc1ccc(S(C)(=O)=O)nn1 | CC(=O)Nc1[c]cc(S(C)(=O)=O)nn1 + [H] | 4.912 |
| carboxy | CC(=O)Nc1ccc(C(=O)O)nn1 | CC(=O)Nc1[c]cc(C(=O)O)nn1 + [H] | 4.921 |

| substituent | molecule | product | bond dissociation enthalpy (eV) |
| --- | --- | --- | --- |
| ethyl | CCc1cccc(NC(=O)CNC(C)=O)c1 | CCc1c[c]cc(NC(=O)CNC(C)=O)c1 + [H] | 4.874 |
| bromo | CC(=O)NCC(=O)Nc1cccc(Br)c1 | CC(=O)NCC(=O)Nc1c[c]cc(Br)c1 + [H] | 4.880 |
| hydroxymethyl | CC(=O)NCC(=O)Nc1cccc(CO)c1 | CC(=O)NCC(=O)Nc1c[c]cc(CO)c1 + [H] | 4.881 |
| ethynyl | C#Cc1cccc(NC(=O)CNC(C)=O)c1 | C#Cc1c[c]cc(NC(=O)CNC(C)=O)c1 + [H] | 4.888 |
| methylsulfonyl | CC(=O)NCC(=O)Nc1cccc(S(C)(=O)=O)c1 | CC(=O)NCC(=O)Nc1c[c]cc(S(C)(=O)=O)c1 + [H] | 4.895 |

Diels-Alder reaction with 1,3-butadiene with C=CC=C

| substituent | molecule | product | reaction enthalpy (eV) |
| --- | --- | --- | --- |
| methylsulfinyl | C=COC(=O)CS(C)=O | CS(=O)CC(=O)OC1CC=CCC1 | -1.861 |
| 4-pyridyl | C=COC(=O)Cc1ccncc1 | O=C(Cc1ccncc1)OC1CC=CCC1 | -1.847 |
| mercapto | C=COC(=O)CS | O=C(CS)OC1CC=CCC1 | -1.838 |
| 2-furyl | C=COC(=O)Cc1ccco1 | O=C(Cc1ccco1)OC1CC=CCC1 | -1.831 |
| H | C=COC(C)=O | CC(=O)OC1CC=CCC1 | -1.809 |